## Enthalpies of isomers, computed (gas phase, 298.15 K)

### C11H12O (±0.01 eV)

| isomer | ΔH relative to the lowest isomer listed (eV) |
| --- | --- |
| O=C[C@@H]1C[C@H]1Cc1ccccc1 | 0.000 |
| O=C[C@@H]1C[C@@H]1Cc1ccccc1 | 0.018 |

### C5H12O5S (±0.009 eV)

| isomer | ΔH relative to the lowest isomer listed (eV) |
| --- | --- |
| CS(=O)(=O)C[C@@H](O)[C@H](O)CO | 0.000 |
| CS(=O)(=O)C[C@@H](O)[C@@H](O)CO | 0.011 |

### C3HF3N2O (±0.018 eV)

| isomer | ΔH relative to the lowest isomer listed (eV) |
| --- | --- |
| FC(F)(F)c1conn1 | 0.000 |
| FC(F)(F)c1cnon1 | 0.562 |
| Fc1nonc1C(F)F | 1.243 |

### C11H22O2Si (±0.01 eV)

| isomer | ΔH relative to the lowest isomer listed (eV) |
| --- | --- |
| CC(C)(C)/C(O)=C/C(=O)C[Si](C)(C)C | 0.000 |
| CC(C)(C)/C(O)=C\C(=O)C[Si](C)(C)C | 0.681 |

### C10H9NO2S (±0.03 eV)

| isomer | ΔH relative to the lowest isomer listed (eV) |
| --- | --- |
| N#Cc1ccc(CSCC(=O)O)cc1 | 0.000 |
| COC(=O)c1ccc(-c2cccs2)[nH]1 | 0.234 |
| O=N[C@@H](Cc1ccco1)c1cccs1 | 3.482 |

### C14H14BClN2O3 (±0.013 eV)

| isomer | ΔH relative to the lowest isomer listed (eV) |
| --- | --- |
| C#C[C@@H]1O[C@@](C#Cc2ccccc2Cl)(NN)[C@@]1(C)B(O)O | 0.000 |
| C#C[C@@H]1O[C@@](C#Cc2ccccc2Cl)(NN)[C@]1(C)B(O)O | 0.169 |
| C#C[C@@H]1O[C@](C#Cc2ccccc2Cl)(NN)[C@]1(C)B(O)O | 0.277 |
| C#C[C@@H]1O[C@](C#Cc2ccccc2Cl)(NN)[C@@]1(C)B(O)O | 0.315 |

### C7H12O3 (±0.009 eV)

| isomer | ΔH relative to the lowest isomer listed (eV) |
| --- | --- |
| CC(=O)O[C@@H]1C[C@@H](C)CO1 | 0.000 |
| CC(=O)O[C@@H]1C[C@H](C)CO1 | 0.030 |

### C10H10F3NOS (±0.03 eV)

| isomer | ΔH relative to the lowest isomer listed (eV) |
| --- | --- |
| C[S@@](=O)C(=N)Cc1ccc(C(F)(F)F)cc1 | 0.000 |
| C[S@@](=O)CC(=N)c1ccc(C(F)(F)F)cc1 | 0.050 |
| C[S@@](=O)[C@@H]1N[C@H]1c1ccc(C(F)(F)F)cc1 | 0.693 |
| C[S@@](=O)[C@H]1CN1c1ccc(C(F)(F)F)cc1 | 1.036 |